## Conformers (computed, gas phase, atoms numbered as in the SMILES, hydrogens last, machine-learned potential, ±0.1 kcal/mol)

### C=C[C@H](O/C=C/CCO)N(C)C

conformer	shape	ΔE (kcal/mol)
1	C1-C2-C3-O4 1°; C2-C3-O4-C5 80°; C3-O4-C5-C6 178°; C5-C6-C7-C8 -112°; C6-C7-C8-O9 -62°	0.00
2	C1-C2-C3-O4 -137°; C2-C3-O4-C5 172°; C3-O4-C5-C6 -173°; C5-C6-C7-C8 114°; C6-C7-C8-O9 177°	1.08
3	C1-C2-C3-O4 -136°; C2-C3-O4-C5 172°; C3-O4-C5-C6 177°; C5-C6-C7-C8 -112°; C6-C7-C8-O9 -174°	1.09
4	C1-C2-C3-O4 -136°; C2-C3-O4-C5 171°; C3-O4-C5-C6 -164°; C5-C6-C7-C8 -15°; C6-C7-C8-O9 -65°	1.37
5	C1-C2-C3-O4 -108°; C2-C3-O4-C5 -65°; C3-O4-C5-C6 164°; C5-C6-C7-C8 -114°; C6-C7-C8-O9 -176°	2.20

### C=C[C@H](O/C=C\CCO)N(C)C

conformer	shape	ΔE (kcal/mol)
1	C1-C2-C3-O4 1°; C2-C3-O4-C5 82°; C3-O4-C5-C6 -175°; C5-C6-C7-C8 71°; C6-C7-C8-O9 57°	0.00
2	C1-C2-C3-O4 -121°; C2-C3-O4-C5 73°; C3-O4-C5-C6 -169°; C5-C6-C7-C8 -79°; C6-C7-C8-O9 73°	0.49
3	C1-C2-C3-O4 0°; C2-C3-O4-C5 83°; C3-O4-C5-C6 -167°; C5-C6-C7-C8 -94°; C6-C7-C8-O9 179°	0.74
4	C1-C2-C3-O4 -136°; C2-C3-O4-C5 172°; C3-O4-C5-C6 179°; C5-C6-C7-C8 -74°; C6-C7-C8-O9 -58°	1.15
5	C1-C2-C3-O4 -108°; C2-C3-O4-C5 -66°; C3-O4-C5-C6 165°; C5-C6-C7-C8 83°; C6-C7-C8-O9 -69°	1.61

### C=C[C@H](O/C=C/CCO)P(C)C

conformer	shape	ΔE (kcal/mol)
1	C1-C2-C3-O4 -125°; C2-C3-O4-C5 70°; C3-O4-C5-C6 -162°; C5-C6-C7-C8 -106°; C6-C7-C8-O9 63°	0.00
2	C1-C2-C3-O4 10°; C2-C3-O4-C5 82°; C3-O4-C5-C6 -6°; C5-C6-C7-C8 124°; C6-C7-C8-O9 62°	0.09
3	C1-C2-C3-O4 -139°; C2-C3-O4-C5 165°; C3-O4-C5-C6 -170°; C5-C6-C7-C8 -108°; C6-C7-C8-O9 63°	0.93
4	C1-C2-C3-O4 3°; C2-C3-O4-C5 132°; C3-O4-C5-C6 172°; C5-C6-C7-C8 115°; C6-C7-C8-O9 175°	1.55
5	C1-C2-C3-O4 11°; C2-C3-O4-C5 156°; C3-O4-C5-C6 3°; C5-C6-C7-C8 -112°; C6-C7-C8-O9 -177°	2.20

### C=C[C@H](O/C=C\CCO)P(C)C

conformer	shape	ΔE (kcal/mol)
1	C1-C2-C3-O4 11°; C2-C3-O4-C5 76°; C3-O4-C5-C6 -164°; C5-C6-C7-C8 -79°; C6-C7-C8-O9 73°	0.00
2	C1-C2-C3-O4 -129°; C2-C3-O4-C5 73°; C3-O4-C5-C6 -179°; C5-C6-C7-C8 -99°; C6-C7-C8-O9 62°	1.12
3	C1-C2-C3-O4 15°; C2-C3-O4-C5 145°; C3-O4-C5-C6 174°; C5-C6-C7-C8 12°; C6-C7-C8-O9 62°	1.94
4	C1-C2-C3-O4 -138°; C2-C3-O4-C5 66°; C3-O4-C5-C6 -151°; C5-C6-C7-C8 10°; C6-C7-C8-O9 -74°	1.96
5	C1-C2-C3-O4 17°; C2-C3-O4-C5 167°; C3-O4-C5-C6 171°; C5-C6-C7-C8 2°; C6-C7-C8-O9 67°	2.28

### C=C[C@H](O/C=C/CCl)N(C)C

conformer	shape	ΔE (kcal/mol)
1	C1-C2-C3-O4 0°; C2-C3-O4-C5 87°; C3-O4-C5-C6 -13°; C5-C6-C7-Cl8 -111°; C2-C3-N9-C10 63°	0.00
2	C1-C2-C3-O4 154°; C2-C3-O4-C5 80°; C3-O4-C5-C6 -5°; C5-C6-C7-Cl8 -110°; C2-C3-N9-C10 -166°	1.03
3	C1-C2-C3-O4 -137°; C2-C3-O4-C5 174°; C3-O4-C5-C6 177°; C5-C6-C7-Cl8 113°; C2-C3-N9-C10 53°	1.65
4	C1-C2-C3-O4 -136°; C2-C3-O4-C5 163°; C3-O4-C5-C6 5°; C5-C6-C7-Cl8 -113°; C2-C3-N9-C10 -76°	1.98
5	C1-C2-C3-O4 -8°; C2-C3-O4-C5 130°; C3-O4-C5-C6 6°; C5-C6-C7-Cl8 113°; C2-C3-N9-C10 -169°	2.13

### C=C[C@H](O/C=C\CCl)N(C)C

conformer	shape	ΔE (kcal/mol)
1	C1-C2-C3-O4 1°; C2-C3-O4-C5 81°; C3-O4-C5-C6 -166°; C5-C6-C7-Cl8 99°; C2-C3-N9-C10 62°	0.00
2	C1-C2-C3-O4 -1°; C2-C3-O4-C5 85°; C3-O4-C5-C6 -176°; C5-C6-C7-Cl8 -102°; C2-C3-N9-C10 62°	0.45
3	C1-C2-C3-O4 -135°; C2-C3-O4-C5 176°; C3-O4-C5-C6 165°; C5-C6-C7-Cl8 -99°; C2-C3-N9-C10 -73°	1.26
4	C1-C2-C3-O4 -127°; C2-C3-O4-C5 72°; C3-O4-C5-C6 -167°; C5-C6-C7-Cl8 110°; C2-C3-N9-C10 -175°	1.93
5	C1-C2-C3-O4 -122°; C2-C3-O4-C5 75°; C3-O4-C5-C6 167°; C5-C6-C7-Cl8 -105°; C2-C3-N9-C10 58°	1.95